Electron affinities of radicals, computed (gas phase, 298.15 K, ±0.5 kcal/mol)

radical	anion	electron affinity (kcal/mol)
[NH]Cc1cocn1	[NH-]Cc1cocn1	20.7
CC(=O)[N]CC(=S)CF	CC(=O)[N-]CC(=S)CF	76.4